Distorted molecules, calculated positions (Å), relaxed positions (Å), forces (eV/Å, ±0.009) and work on the way back, half of force times distance (eV). Atoms in the order of the SMILES, hydrogens last

## O=C/C=C\OO

atom	x (Å)	y (Å)	z (Å)	x0 (Å)	y0 (Å)	z0 (Å)	Fx (eV/Å)	Fy (eV/Å)	Fz (eV/Å)	work (eV)
O1	-1.341	0.312	-1.234	-1.289	0.313	-1.302	2.960	-1.506	-0.409	0.090
C2	-0.222	-0.320	-1.297	-0.228	-0.299	-1.329	-3.358	0.887	-1.196	0.039
C3	0.596	-0.665	-0.213	0.612	-0.619	-0.192	-0.118	1.767	2.188	0.063
C4	0.498	-0.172	1.083	0.496	-0.228	1.098	-0.281	-1.696	-1.106	0.039
O5	-0.300	0.669	1.689	-0.250	0.706	1.674	-0.297	1.781	-1.202	0.035
O6	-0.714	1.766	0.746	-0.719	1.724	0.776	0.365	-0.592	1.373	0.032
H7	0.097	-0.793	-2.258	0.118	-0.713	-2.285	-0.455	0.542	0.367	0.012
H8	1.337	-1.389	-0.413	1.373	-1.364	-0.373	0.778	-0.550	0.102	0.009
H9	1.000	-0.686	1.862	1.069	-0.730	1.868	0.815	-0.544	0.523	0.042
H10	-1.164	1.213	0.070	-1.181	1.210	0.065	-0.408	-0.090	-0.641	0.005

Sum of the work: 0.365 eV. Energy above the relaxed shape: 0.374 eV

## CO/C(Cc1ccc([N+](=O)[O-])cc1)=N\CO

atom	x (Å)	y (Å)	z (Å)	x0 (Å)	y0 (Å)	z0 (Å)	Fx (eV/Å)	Fy (eV/Å)	Fz (eV/Å)	work (eV)
C1	-1.705	0.038	2.127	-1.706	0.020	2.107	-1.504	-1.234	-1.821	0.030
O2	-0.462	0.618	2.305	-0.414	0.587	2.298	2.092	1.082	0.055	0.033
C3	0.179	1.431	1.344	0.131	1.361	1.325	-10.173	-4.978	-2.193	0.439
C4	-0.525	1.533	0.013	-0.565	1.495	0.000	-1.430	-0.404	-0.644	0.040
C5	-0.356	0.278	-0.870	-0.415	0.262	-0.863	-2.823	-0.067	0.077	0.084
C6	0.826	-0.408	-0.934	0.829	-0.358	-0.989	0.881	0.378	-0.504	0.025
C7	0.971	-1.494	-1.805	0.985	-1.474	-1.800	0.309	0.723	0.818	0.011
C8	-0.142	-1.907	-2.504	-0.120	-1.957	-2.483	3.157	-2.194	-0.264	0.087
N9	0.058	-3.118	-3.352	0.035	-3.137	-3.343	-0.485	0.190	-0.547	0.001
O10	-0.888	-3.586	-3.940	-0.958	-3.544	-3.929	-1.790	0.162	-0.121	0.065
O11	1.154	-3.595	-3.490	1.146	-3.639	-3.419	1.794	0.167	0.693	0.014
C12	-1.345	-1.356	-2.377	-1.368	-1.363	-2.383	-3.969	0.266	-1.129	0.048
C13	-1.497	-0.240	-1.596	-1.505	-0.249	-1.567	1.548	1.256	1.576	0.011
N14	1.193	1.961	1.485	1.250	1.924	1.515	10.185	3.235	3.338	0.280
C15	1.947	1.687	2.767	1.894	1.726	2.795	-2.013	2.965	0.996	0.125
O16	3.256	2.207	2.703	3.206	2.224	2.753	-0.687	-1.450	0.399	0.015
H17	-1.750	-0.660	1.187	-1.734	-0.625	1.231	0.156	1.095	1.735	0.059
H18	-1.889	-0.545	3.037	-1.897	-0.572	2.996	0.025	0.073	-0.406	0.007
H19	-2.535	0.769	2.011	-2.468	0.795	2.025	0.573	-0.238	0.117	0.017
H20	-0.085	2.333	-0.551	-0.101	2.345	-0.496	0.392	0.520	0.034	0.001
H21	-1.612	1.823	0.115	-1.623	1.723	0.131	1.010	-0.619	-0.051	0.025
H22	1.659	0.045	-0.404	1.678	0.038	-0.449	0.158	-0.518	-0.015	0.004
H23	1.932	-1.972	-1.886	1.939	-1.965	-1.910	-0.102	-0.223	-0.221	0.002
H24	-2.219	-1.798	-2.933	-2.200	-1.772	-2.935	1.120	0.528	0.675	0.017
H25	-2.438	0.264	-1.433	-2.472	0.227	-1.477	-0.166	-0.151	-0.282	0.012
H26	1.958	0.667	3.095	1.970	0.669	3.048	0.270	-0.605	-0.444	0.011
H27	1.277	2.235	3.589	1.307	2.223	3.574	1.532	-0.880	-1.410	0.039
H28	3.194	3.043	2.275	3.177	3.037	2.244	-0.060	0.920	-0.463	0.005

Sum of the work: 1.508 eV. Energy above the relaxed shape: 1.467 eV

## COC(=O)CC(C)C

atom	x (Å)	y (Å)	z (Å)	x0 (Å)	y0 (Å)	z0 (Å)	Fx (eV/Å)	Fy (eV/Å)	Fz (eV/Å)	work (eV)
C1	-3.025	-1.771	-0.657	-3.043	-1.695	-0.483	0.549	-2.085	9.405	0.734
O2	-2.391	-0.724	0.142	-2.234	-0.696	0.147	4.713	1.503	-0.474	0.390
C3	-1.096	-0.465	-0.391	-1.061	-0.466	-0.468	-2.358	-2.331	-3.539	0.096
O4	-0.754	-1.098	-1.410	-0.702	-1.070	-1.448	-0.407	1.201	2.529	-0.042
C5	-0.300	0.625	0.113	-0.301	0.647	0.204	-2.648	4.903	5.732	0.316
C6	1.063	0.708	-0.188	1.184	0.658	-0.138	7.894	-1.885	-3.837	0.429
C7	2.023	1.957	0.336	1.819	1.951	0.355	-23.332	0.576	5.603	2.431
C8	1.952	-0.497	0.406	1.886	-0.553	0.462	0.296	-0.814	2.272	0.077
H9	-2.357	-2.744	-0.469	-2.524	-2.650	-0.496	-2.191	2.013	-1.269	0.295
H10	-3.234	-1.297	-1.462	-3.275	-1.405	-1.503	-0.993	1.588	-6.267	0.063
H11	-3.909	-1.546	0.071	-3.947	-1.758	0.114	0.260	-2.443	-1.790	0.216
H12	-0.325	0.688	1.275	-0.454	0.576	1.281	-0.436	-0.804	-1.312	0.069
H13	-0.704	1.763	0.042	-0.775	1.579	-0.115	-0.075	-2.661	-0.769	0.308
H14	1.146	0.583	-1.414	1.275	0.607	-1.225	0.148	0.576	2.890	0.290
H15	1.829	1.892	1.305	1.722	2.040	1.439	0.564	0.195	4.212	0.266
H16	2.705	1.899	-0.089	2.881	1.981	0.112	20.053	-1.917	-10.799	0.601
H17	1.425	2.745	-0.107	1.346	2.824	-0.095	0.235	1.043	0.385	0.034
H18	1.658	-0.679	1.544	1.803	-0.539	1.551	0.981	1.408	-1.527	0.164
H19	1.547	-1.484	0.187	1.453	-1.483	0.096	0.482	-0.184	-1.365	0.039
H20	3.202	-0.470	0.337	2.946	-0.553	0.210	-3.733	0.118	-0.079	0.478

Sum of the work: 7.254 eV. Energy above the relaxed shape: 7.263 eV

## O=C(O)CNF

atom	x (Å)	y (Å)	z (Å)	x0 (Å)	y0 (Å)	z0 (Å)	Fx (eV/Å)	Fy (eV/Å)	Fz (eV/Å)	work (eV)
O1	-1.289	-0.367	1.007	-1.289	-0.367	1.007	4.354	-1.332	-3.139	0.000
C2	-0.265	-0.726	0.255	-0.358	-0.693	0.322	-7.035	2.369	5.091	0.537
O3	-0.121	-1.955	-0.067	-0.121	-1.955	-0.067	1.190	-1.889	-1.149	0.000
C4	0.713	0.258	-0.161	0.713	0.258	-0.161	1.390	0.421	-0.834	0.000
N5	0.276	1.635	-0.192	0.276	1.635	-0.192	-0.188	-0.164	0.017	0.000
F6	-0.704	1.670	-1.234	-0.704	1.670	-1.234	0.052	0.021	0.005	0.000
H7	-0.821	-2.502	0.313	-0.821	-2.502	0.313	-0.107	0.399	0.139	0.000
H8	1.075	-0.027	-1.145	1.075	-0.027	-1.145	0.275	0.203	-0.102	0.000
H9	1.551	0.205	0.536	1.551	0.205	0.536	0.105	0.043	-0.043	0.000
H10	-0.322	1.779	0.621	-0.322	1.779	0.621	-0.034	-0.073	0.014	0.000

Sum of the work: 0.537 eV. Energy above the relaxed shape: 0.585 eV